Bond lengths and angles (calculated, gas phase, atoms numbered as in the SMILES, hydrogens last):

**c1ccc([C@H]2CCC[C@@H]2C2CC2)cc1**

bond: length (Å)
C1:C2: 1.389
C2:C3: 1.392
C3:C4: 1.394
C4-C5: 1.503
C5-C6: 1.531
C6-C7: 1.540
C7-C8: 1.546
C8-C9: 1.533
C9-C10: 1.501
C10-C11: 1.501
C11-C12: 1.505
C4:C13: 1.397
C13:C14: 1.389
C14:C1: 1.392
C9-C5: 1.538
C12-C10: 1.503
C1-H15: 1.081
C2-H16: 1.081
C3-H17: 1.083
C5-H18: 1.096
C6-H19: 1.089
C6-H20: 1.091
C7-H21: 1.089
C7-H22: 1.088
C8-H23: 1.092
C8-H24: 1.089
C9-H25: 1.097
C10-H26: 1.084
C11-H27: 1.079
C11-H28: 1.080
C12-H29: 1.081
C12-H30: 1.079
C13-H31: 1.083
C14-H32: 1.081

angle: value (degrees)
C2-C1-C14: 119.4
C1-C2-C3: 120.1
C2-C3-C4: 121.2
C3-C4-C5: 120.5
C3-C4-C13: 118.2
C5-C4-C13: 121.3
C4-C5-C6: 115.7
C4-C5-C9: 114.7
C6-C5-C9: 102.4
C5-C6-C7: 104.7
C6-C7-C8: 105.7
C7-C8-C9: 105.9
C8-C9-C10: 114.1
C8-C9-C5: 102.7

**Br[C@H]1CCCC[C@H]1C1CC1**

bond: length (Å)
Br1-C2: 1.973
C2-C3: 1.520
C3-C4: 1.524
C4-C5: 1.525
C5-C6: 1.526
C6-C7: 1.526
C7-C8: 1.504
C8-C9: 1.501
C9-C10: 1.507
C7-C2: 1.525
C10-C8: 1.500
C2-H11: 1.087
C3-H12: 1.096
C3-H13: 1.089
C4-H14: 1.092
C4-H15: 1.090
C5-H16: 1.095
C5-H17: 1.091
C6-H18: 1.091
C6-H19: 1.093
C7-H20: 1.100
C8-H21: 1.082
C9-H22: 1.079
C9-H23: 1.081
C10-H24: 1.081
C10-H25: 1.079

angle: value (degrees)
Br1-C2-C3: 109.3
Br1-C2-C7: 111.0
C3-C2-C7: 112.0
C2-C3-C4: 112.4
C3-C4-C5: 111.1
C4-C5-C6: 111.2
C5-C6-C7: 111.6
C6-C7-C8: 112.5
C6-C7-C2: 111.6
C8-C7-C2: 113.2
C7-C8-C9: 119.2
C7-C8-C10: 119.1
C9-C8-C10: 60.3
C8-C9-C10: 59.9